**Enthalpies of homolysis, calculated (gas phase, 298.15 K, ±2 kJ/mol)**

CCNC(=O)c1cccc(O)c1:

| bond | radicals formed | enthalpy of homolysis (kJ/mol) |
| --- | --- | --- |
| C-C | [CH3] + [CH2]NC(=O)c1cccc(O)c1 | 348 |
| C-N | [CH2]C + [NH]C(=O)c1cccc(O)c1 | 395 |
| C-N | CC[NH] + O=[C]c1cccc(O)c1 | 404 |
| C-C | CCN[C]=O + Oc1c[c]ccc1 | 425 |
| C-O | CCNC(=O)c1c[c]ccc1 + [OH] | 469 |
| C-H | [CH2]CNC(=O)c1cccc(O)c1 + [H] | 429 |
| C-H | C[CH]NC(=O)c1cccc(O)c1 + [H] | 390 |
| N-H | CC[N]C(=O)c1cccc(O)c1 + [H] | 445 |
| C-H | CCNC(=O)c1[c]ccc(O)c1 + [H] | 468 |
| C-H | CCNC(=O)c1c[c]cc(O)c1 + [H] | 472 |
| C-H | CCNC(=O)c1cc[c]c(O)c1 + [H] | 477 |
| O-H | CCNC(=O)c1cccc([O])c1 + [H] | 370 |
| C-H | CCNC(=O)c1[c]c(O)ccc1 + [H] | 471 |

CCNC(=O)c1cccc(OC(C)=O)c1:

| bond | radicals formed | enthalpy of homolysis (kJ/mol) |
| --- | --- | --- |
| C-C | [CH3] + [CH2]NC(=O)c1cccc(OC(C)=O)c1 | 349 |
| C-N | [CH2]C + CC(=O)Oc1cccc(C([NH])=O)c1 | 397 |
| C-N | CC[NH] + CC(=O)Oc1cccc([C]=O)c1 | 406 |
| C-C | CCN[C]=O + CC(=O)Oc1c[c]ccc1 | 426 |
| C-O | CCNC(=O)c1c[c]ccc1 + CC([O])=O | 421 |
| C-O | CCNC(=O)c1cccc([O])c1 + C[C]=O | 322 |
| C-C | CCNC(=O)c1cccc(O[C]=O)c1 + [CH3] | 393 |
| C-H | [CH2]CNC(=O)c1cccc(OC(C)=O)c1 + [H] | 428 |
| C-H | C[CH]NC(=O)c1cccc(OC(C)=O)c1 + [H] | 387 |
| N-H | CC[N]C(=O)c1cccc(OC(C)=O)c1 + [H] | 447 |
| C-H | CCNC(=O)c1[c]ccc(OC(C)=O)c1 + [H] | 468 |
| C-H | CCNC(=O)c1c[c]cc(OC(C)=O)c1 + [H] | 473 |
| C-H | CCNC(=O)c1cc[c]c(OC(C)=O)c1 + [H] | 481 |
| C-H | [CH2]C(=O)Oc1cccc(C(=O)NCC)c1 + [H] | 414 |
| C-H | CCNC(=O)c1[c]c(OC(C)=O)ccc1 + [H] | 463 |

CCNC(=O)c1cccc([N+](=O)[O-])c1:

| bond | radicals formed | enthalpy of homolysis (kJ/mol) |
| --- | --- | --- |
| C-C | [CH3] + [CH2]NC(=O)c1cccc([N+](=O)[O-])c1 | 350 |
| C-N | [CH2]C + [NH]C(=O)c1cccc([N+](=O)[O-])c1 | 399 |
| C-N | CC[NH] + O=[C]c1cccc([N+](=O)[O-])c1 | 410 |
| C-C | CCN[C]=O + O=[N+]([O-])c1c[c]ccc1 | 425 |
| C-H | [CH2]CNC(=O)c1cccc([N+](=O)[O-])c1 + [H] | 428 |
| C-H | C[CH]NC(=O)c1cccc([N+](=O)[O-])c1 + [H] | 387 |
| N-H | CC[N]C(=O)c1cccc([N+](=O)[O-])c1 + [H] | 447 |
| C-H | CCNC(=O)c1[c]ccc([N+](=O)[O-])c1 + [H] | 470 |
| C-H | CCNC(=O)c1c[c]cc([N+](=O)[O-])c1 + [H] | 475 |
| C-H | CCNC(=O)c1cc[c]c([N+](=O)[O-])c1 + [H] | 484 |
| C-H | CCNC(=O)c1[c]c([N+](=O)[O-])ccc1 + [H] | 474 |
| C-N | CCNC(=O)c1c[c]ccc1 + O=[N+][O-] | 307 |

CCc1cccc(C(=O)NCC#N)c1:

| bond | radicals formed | enthalpy of homolysis (kJ/mol) |
| --- | --- | --- |
| C-C | [CH3] + [CH2]c1cccc(C(=O)NCC#N)c1 | 327 |
| C-C | [CH2]C + N#CCNC(=O)c1c[c]ccc1 | 431 |
| C-C | CCc1c[c]ccc1 + N#CCN[C]=O | 430 |
| C-N | CCc1cccc([C]=O)c1 + N#CC[NH] | 402 |
| C-N | CCc1cccc(C([NH])=O)c1 + [CH2]C#N | 350 |
| C-C | [CH2]NC(=O)c1cccc(CC)c1 + [C]#N | 459 |
| C-H | [CH2]Cc1cccc(C(=O)NCC#N)c1 + [H] | 428 |
| C-H | C[CH]c1cccc(C(=O)NCC#N)c1 + [H] | 367 |
| C-H | CCc1[c]ccc(C(=O)NCC#N)c1 + [H] | 472 |
| C-H | CCc1c[c]cc(C(=O)NCC#N)c1 + [H] | 472 |
| C-H | CCc1cc[c]c(C(=O)NCC#N)c1 + [H] | 465 |
| N-H | CCc1cccc(C(=O)[N]CC#N)c1 + [H] | 447 |
| C-H | CCc1cccc(C(=O)N[CH]C#N)c1 + [H] | 352 |
| C-H | CCc1[c]c(C(=O)NCC#N)ccc1 + [H] | 463 |